Bonds broken and formed, computed (gas phase, 298.15 K, bond dissociation enthalpies in kJ/mol, ±1.8 kJ/mol):

N#CC=CS + hydrogen, [H][H] -> hydrogen sulfide, S + acrylonitrile, C=CC#N: ΔH -37.6 kJ/mol
  broken: S-C in N#CC=CS 382.0, H-H in hydrogen, [H][H] 435.4
  formed: S-H in hydrogen sulfide, S 380.5, C-H in acrylonitrile, C=CC#N 474.5

CC#CCOC + hydrogen chloride, Cl -> CC#CCCl + methanol, CO: ΔH 1.0 kJ/mol
  broken: C-O in CC#CCOC 301.3, Cl-H in hydrogen chloride, Cl 431.1
  formed: C-Cl in CC#CCCl 293.3, O-H in methanol, CO 438.1